Bonds broken and formed, calculated (isolated molecules, 298.15 K, bond dissociation enthalpies in kcal/mol, machine-learned potential, ±0.5 kcal/mol)

CP(C)N1CCN=N1 + CCl → C + CP(CCl)N1CCN=N1: ΔH -2.2 kcal/mol
  broken: H-C in CP(C)N1CCN=N1 99.0, C-Cl in CCl 83.6
  formed: H-C in C 104.7, C-Cl in CP(CCl)N1CCN=N1 80.1